Enthalpies of isomers, calculated (isolated molecules, 298.15 K, from a machine-learned potential, ±0.8 kJ/mol)

**C10H17NS**

| isomer | ΔH relative to the lowest isomer listed (kJ/mol) |
| --- | --- |
| C=CC[C@H](C=C)S/C=C/N(C)C | 0 |
| C=CC[C@H](C=C)S/C=C\N(C)C | 9 |

**C6H10S**

| isomer | ΔH relative to the lowest isomer listed (kJ/mol) |
| --- | --- |
| C1C[C@H]2CC[C@H]2S1 | 0 |
| C1C[C@H]2CC[C@@H]2S1 | 78 |